## Computed geometry (isolated molecules, Å, at the energy minimum)

23
C9H12O2
C 0.6395 0.6812 1.1464
C -2.5642 0.0506 -0.0705
H -2.3487 0.9940 -1.9639
C 0.7799 -0.2798 -1.1473
O 2.7794 0.2899 0.0889
C 2.9630 -1.0009 0.6398
C -0.4041 -0.8671 -0.9747
C -1.2510 -0.6803 0.2469
H 1.3505 -0.4522 -2.0519
H 4.0348 -1.1359 0.7486
H 2.5661 -1.7789 -0.0162
H 1.1043 1.2277 1.9579
O -3.6151 -0.3563 0.3691
H -1.5624 -1.6503 0.6407
H -3.3829 1.8701 -0.8180
H 1.4786 1.6381 -0.5571
H -1.0504 0.1630 2.2769
C 1.4132 0.6305 -0.1375
C -0.5409 0.0881 1.3240
H 2.4861 -1.0935 1.6181
C -2.4719 1.2891 -0.9213
H -1.6011 1.8837 -0.6486
H -0.8025 -1.5107 -1.7504
SMILES: CO[C@H]1C=C[C@H](C(C)=O)C=C1

20
C8H8O4
C 0.0711 0.1801 -0.6759
H -2.8514 -0.5086 -1.7627
O -2.1751 0.0889 -1.4198
H 2.6376 -1.1496 -2.6593
C 1.3978 -0.5165 -0.9345
H 1.3829 -1.5322 -0.5371
C -0.1677 0.4192 0.7754
O 1.0761 -0.0395 -3.2580
H -0.2984 -0.9788 3.6264
H 2.2107 0.0090 -0.4267
H -0.8471 1.6963 3.7149
O -1.0020 -1.8194 -1.5137
C -0.4931 1.5221 1.4939
C 1.7301 -0.5793 -2.3990
H 0.0471 1.1473 -1.1759
C -0.6038 1.0955 2.8572
C -0.3381 -0.2317 2.8564
O -0.0688 -0.6656 1.5949
H -0.6438 2.5109 1.0990
C -1.0639 -0.6479 -1.2554
SMILES: O=CC[C@@H](C(=O)O)c1ccco1

28
C12H14O2
C 1.4576 -0.8096 -2.0937
C -3.5688 1.7107 2.4240
H 2.3425 -1.5462 1.1521
H 1.8056 1.9047 0.4739
H -0.1811 -0.5786 -3.5692
C -0.1887 2.1512 1.1948
H 1.5761 0.2604 -2.0084
O -2.3753 2.3337 1.9916
H -0.3453 -1.6969 1.2880
H 2.2556 -0.8252 -4.1666
O 1.5631 -2.8139 -0.8486
C -1.3528 1.5152 1.6261
C -1.4068 0.1240 1.6613
C -0.2949 -0.6154 1.2650
C 0.9070 1.3992 0.8044
H -4.2503 2.5147 2.6800
C 2.0498 -0.8288 0.3875
H -2.2957 -0.3924 1.9885
C 0.8741 0.0041 0.8363
C 1.8419 -1.4658 -3.4038
H -3.3938 1.0892 3.3037
H -0.1649 3.2311 1.1749
H 2.8985 -0.1780 0.1691
H 2.2742 -2.4507 -3.3147
H -4.0053 1.1009 1.6311
C 1.6870 -1.6055 -0.8623
C 0.4058 -1.3214 -3.0526
H -0.1152 -2.2107 -2.7323
SMILES: COc1ccc(CC(=O)C2CC2)cc1